## Isomers of C12H8F3NO, computed (isolated molecules, 298.15 K, machine-learned potential, ±0.7 kcal/mol)

isomer: ΔH relative to the lowest isomer listed (kcal/mol)
N#CCC(=O)/C=C/c1ccc(C(F)(F)F)cc1: 0.0
N#Cc1ccc(CC(=O)/C=C/C(F)(F)F)cc1: 2.3
N#C/C=C/C(=O)Cc1ccc(C(F)(F)F)cc1: 2.6
C=C(/C=C/c1ccc(C#N)cc1)OC(F)(F)F: 9.1
N#Cc1ccc(CC=C=COC(F)(F)F)cc1: 30.7